Calculated conformers of CC[C@H](C)N[C@]1([Si](C)(C)CCCO)CC[C@@H](Oc2ccnnc2)O1 (gas phase, atoms numbered as in the SMILES, hydrogens last, ±0.1 kcal/mol):

conformer: shape | energy above the lowest (kcal/mol)
- 1: C1-C2-C3-C4 -62°; C2-C3-N5-C6 -66°; C3-N5-C6-Si7 -54°; N5-C6-Si7-C8 -39°; C6-Si7-C10-C11 176° | 0.00
- 2: C1-C2-C3-C4 -62°; C2-C3-N5-C6 -65°; C3-N5-C6-Si7 -53°; N5-C6-Si7-C8 84°; C6-Si7-C10-C11 -174° | 0.89
- 3: C1-C2-C3-C4 -64°; C2-C3-N5-C6 -108°; C3-N5-C6-Si7 -71°; N5-C6-Si7-C8 -55°; C6-Si7-C10-C11 177° | 1.89
- 4: C1-C2-C3-C4 -62°; C2-C3-N5-C6 -65°; C3-N5-C6-Si7 -54°; N5-C6-Si7-C8 85°; C6-Si7-C10-C11 -179° | 2.49
- 5: C1-C2-C3-C4 -64°; C2-C3-N5-C6 -169°; C3-N5-C6-Si7 47°; N5-C6-Si7-C8 -75°; C6-Si7-C10-C11 -79° | 4.40